Computed effects of one substituent (isolated molecules, 298.15 K, machine-learned potential, ±0.5 kcal/mol)

Addition of bromine to the C=C bond with BrBr:

substituent	molecule	product	reaction enthalpy (kcal/mol)
H	OCCC1=CC1	OCCC1(Br)CC1Br	-47.8
2-thienyl	OCCC1=CC1c1cccs1	OCCC1(Br)C(Br)C1c1cccs1	-44.6
cyanomethyl	N#CCC1C=C1CCO	N#CCC1C(Br)C1(Br)CCO	-44.2
2-furyl	OCCC1=CC1c1ccco1	OCCC1(Br)C(Br)C1c1ccco1	-43.5
nitro	O=[N+]([O-])C1C=C1CCO	O=[N+]([O-])C1C(Br)C1(Br)CCO	-33.5

Deprotonation enthalpy:

substituent	molecule	product	deprotonation enthalpy (kcal/mol)
formyl	CC(C=O)CF	C[C-](C=O)CF	352.4
methylsulfonyl	CC(CF)S(C)(=O)=O	C[C-](CF)S(C)(=O)=O	357.0
acetyl	CC(=O)C(C)CF	CC(=O)[C-](C)CF	358.1
carboxy	CC(CF)C(=O)O	C[C-](CF)C(=O)O	358.8
carbamoyl	CC(CF)C(N)=O	C[C-](CF)C(N)=O	364.1

substituent	molecule	product	deprotonation enthalpy (kcal/mol)
trifluoromethyl	CSc1cc2cccc(C(F)(F)F)c2[nH]1	CSc1cc2cccc(C(F)(F)F)c2[n-]1	337.1
mercapto	CSc1cc2cccc(S)c2[nH]1	CSc1cc2cccc(S)c2[n-]1	338.5
chloro	CSc1cc2cccc(Cl)c2[nH]1	CSc1cc2cccc(Cl)c2[n-]1	340.7
fluoro	CSc1cc2cccc(F)c2[nH]1	CSc1cc2cccc(F)c2[n-]1	341.2
benzyl	CSc1cc2cccc(Cc3ccccc3)c2[nH]1	CSc1cc2cccc(Cc3ccccc3)c2[n-]1	341.6